Effects of one substituent, computed (gas phase, 298.15 K, ±2 kJ/mol)

Bond dissociation enthalpy

substituent: molecule; product; bond dissociation enthalpy (kJ/mol)
dimethylphosphino: COC(=O)c1ccc(P(C)C)cc1; COC(=O)c1[c]cc(P(C)C)cc1 + [H]; 474
methoxy: COC(=O)c1ccc(OC)cc1; COC(=O)c1[c]cc(OC)cc1 + [H]; 475
phenoxy: COC(=O)c1ccc(Oc2ccccc2)cc1; COC(=O)c1[c]cc(Oc2ccccc2)cc1 + [H]; 475
vinyl: C=Cc1ccc(C(=O)OC)cc1; C=Cc1c[c]c(C(=O)OC)cc1 + [H]; 475
H: COC(=O)c1ccccc1; COC(=O)c1[c]cccc1 + [H]; 476
2-oxopropyl: COC(=O)c1ccc(CC(C)=O)cc1; COC(=O)c1[c]cc(CC(C)=O)cc1 + [H]; 476
carbamoyl: COC(=O)c1ccc(C(N)=O)cc1; COC(=O)c1[c]cc(C(N)=O)cc1 + [H]; 476
formyl: COC(=O)c1ccc(C=O)cc1; COC(=O)c1[c]cc(C=O)cc1 + [H]; 476
fluoro: COC(=O)c1ccc(F)cc1; COC(=O)c1[c]cc(F)cc1 + [H]; 477
cyano: COC(=O)c1ccc(C#N)cc1; COC(=O)c1[c]cc(C#N)cc1 + [H]; 479

acetamido: CC(=O)NCCCCCCl; CC(=O)NCCC[CH]CCl + [H]; 405
mercapto: SCCCCCCl; SCCC[CH]CCl + [H]; 406
amino: NCCCCCCl; NCCC[CH]CCl + [H]; 406
benzyl: ClCCCCCCc1ccccc1; ClC[CH]CCCCc1ccccc1 + [H]; 407
methylthio: CSCCCCCCl; CSCCC[CH]CCl + [H]; 408
bromo: ClCCCCCBr; ClC[CH]CCCBr + [H]; 408
methylsulfonyl: CS(=O)(=O)CCCCCCl; CS(=O)(=O)CCC[CH]CCl + [H]; 408
acetoxy: CC(=O)OCCCCCCl; CC(=O)OCCC[CH]CCl + [H]; 408
dimethylamino: CN(C)CCCCCCl; CN(C)CCC[CH]CCl + [H]; 408
phenyl: ClCCCCCc1ccccc1; ClC[CH]CCCc1ccccc1 + [H]; 409
ethynyl: C#CCCCCCCl; C#CCCC[CH]CCl + [H]; 409
hydroxymethyl: OCCCCCCCl; OCCCC[CH]CCl + [H]; 409
chloro: ClCCCCCCl; ClC[CH]CCCCl + [H]; 409
aminomethyl: NCCCCCCCl; NCCCC[CH]CCl + [H]; 409
tert-butyl: CC(C)(C)CCCCCCl; CC(C)(C)CCC[CH]CCl + [H]; 410
vinyl: C=CCCCCCCl; C=CCCC[CH]CCl + [H]; 410
isopropyl: CC(C)CCCCCCl; CC(C)CCC[CH]CCl + [H]; 410
cyclopropyl: ClCCCCCC1CC1; ClC[CH]CCCC1CC1 + [H]; 410
hydroxy: OCCCCCCl; OCCC[CH]CCl + [H]; 410
nitro: O=[N+]([O-])CCCCCCl; O=[N+]([O-])CCC[CH]CCl + [H]; 410
carboxy: O=C(O)CCCCCCl; O=C(O)CCC[CH]CCl + [H]; 410
trifluoromethyl: FC(F)(F)CCCCCCl; FC(F)(F)CCC[CH]CCl + [H]; 410
fluoro: FCCCCCCl; FCCC[CH]CCl + [H]; 410
methyl: CCCCCCCl; CCCC[CH]CCl + [H]; 410
acetyl: CC(=O)CCCCCCl; CC(=O)CCC[CH]CCl + [H]; 410
methoxycarbonyl: COC(=O)CCCCCCl; COC(=O)CCC[CH]CCl + [H]; 411
ethyl: CCCCCCCCl; CCCCC[CH]CCl + [H]; 411
methoxy: COCCCCCCl; COCCC[CH]CCl + [H]; 411
carbamoyl: NC(=O)CCCCCCl; NC(=O)CCC[CH]CCl + [H]; 411
H: CCCCCCl; CCC[CH]CCl + [H]; 411
cyano: N#CCCCCCCl; N#CCCC[CH]CCl + [H]; 411
formyl: O=CCCCCCCl; O=CCCC[CH]CCl + [H]; 411

Proton affinity

substituent: molecule; product; proton affinity (kJ/mol)
cyano: N#CN1C(=O)CC(=O)NC1=O; N#CN1C(=O)CC(=O)NC1=[OH+]; 754
fluoro: O=C1CC(=O)N(F)C(=O)N1; O=C1CC(=O)N(F)C(=[OH+])N1; 773
cyanomethyl: N#CCN1C(=O)CC(=O)NC1=O; N#CCN1C(=O)CC(=O)NC1=[OH+]; 777
trifluoromethyl: O=C1CC(=O)N(C(F)(F)F)C(=O)N1; O=C1CC(=O)N(C(F)(F)F)C(=[OH+])N1; 779
trifluoromethoxy: O=C1CC(=O)N(OC(F)(F)F)C(=O)N1; O=C1CC(=O)N(OC(F)(F)F)C(=[OH+])N1; 784
chloro: O=C1CC(=O)N(Cl)C(=O)N1; O=C1CC(=O)N(Cl)C(=[OH+])N1; 792
fluoromethyl: O=C1CC(=O)N(CF)C(=O)N1; O=C1CC(=O)N(CF)C(=[OH+])N1; 793
difluoromethyl: O=C1CC(=O)N(C(F)F)C(=O)N1; O=C1CC(=O)N(C(F)F)C(=[OH+])N1; 793
vinyl: C=CN1C(=O)CC(=O)NC1=O; C=CN1C(=O)CC(=O)NC1=[OH+]; 799
bromo: O=C1CC(=O)N(Br)C(=O)N1; O=C1CC(=O)N(Br)C(=[OH+])N1; 800
hydroxy: O=C1CC(=O)N(O)C(=O)N1; O=C1CC(=O)N(O)C(=[OH+])N1; 809
4-nitrophenyl: O=C1CC(=O)N(c2ccc([N+](=O)[O-])cc2)C(=O)N1; O=C1CC(=O)N(c2ccc([N+](=O)[O-])cc2)C(=[OH+])N1; 809
acetoxy: CC(=O)ON1C(=O)CC(=O)NC1=O; CC(=O)ON1C(=O)CC(=O)NC1=[OH+]; 810
ethyl: CCN1C(=O)CC(=O)NC1=O; CCN1C(=O)CC(=O)NC1=[OH+]; 812
4-cyanophenyl: N#Cc1ccc(N2C(=O)CC(=O)NC2=O)cc1; N#Cc1ccc(N2C(=O)CC(=O)NC2=[OH+])cc1; 812
isopropyl: CC(C)N1C(=O)CC(=O)NC1=O; CC(C)N1C(=O)CC(=O)NC1=[OH+]; 816
silyl: O=C1CC(=O)N([SiH3])C(=O)N1; O=C1CC(=O)N([SiH3])C(=[OH+])N1; 817
4-pyridyl: O=C1CC(=O)N(c2ccncc2)C(=O)N1; O=C1CC(=O)N(c2ccncc2)C(=[OH+])N1; 818
propargyl: C#CCN1C(=O)CC(=O)NC1=O; C#CCN1C(=O)CC(=O)NC1=[OH+]; 822
methoxy: CON1C(=O)CC(=O)NC1=O; CON1C(=O)CC(=O)NC1=[OH+]; 822
cyclobutyl: O=C1CC(=O)N(C2CCC2)C(=O)N1; O=C1CC(=O)N(C2CCC2)C(=[OH+])N1; 829
allyl: C=CCN1C(=O)CC(=O)NC1=O; C=CCN1C(=O)CC(=O)NC1=[OH+]; 830
tert-butyl: CC(C)(C)N1C(=O)CC(=O)NC1=O; CC(C)(C)N1C(=O)CC(=O)NC1=[OH+]; 832
4-chlorophenyl: O=C1CC(=O)N(c2ccc(Cl)cc2)C(=O)N1; O=C1CC(=O)N(c2ccc(Cl)cc2)C(=[OH+])N1; 834
4-fluorophenyl: O=C1CC(=O)N(c2ccc(F)cc2)C(=O)N1; O=C1CC(=O)N(c2ccc(F)cc2)C(=[OH+])N1; 834
cyclopropyl: O=C1CC(=O)N(C2CC2)C(=O)N1; O=C1CC(=O)N(C2CC2)C(=[OH+])N1; 835
oxiranyl: O=C1CC(=O)N(C2CO2)C(=O)N1; O=C1CC(=O)N(C2CO2)C(=[OH+])N1; 837
methylthio: CSN1C(=O)CC(=O)NC1=O; CSN1C(=O)CC(=O)NC1=[OH+]; 838
benzyl: O=C1CC(=O)N(Cc2ccccc2)C(=O)N1; O=C1CC(=O)N(Cc2ccccc2)C(=[OH+])N1; 838
dihydroxyboryl: O=C1CC(=O)N(B(O)O)C(=O)N1; O=C1CC(=O)N(B(O)O)C(=[OH+])N1; 838
2-thienyl: O=C1CC(=O)N(c2cccs2)C(=O)N1; O=C1CC(=O)N(c2cccs2)C(=[OH+])N1; 838
amino: NN1C(=O)CC(=O)NC1=O; NN1C(=O)CC(=O)NC1=[OH+]; 841
acetyl: CC(=O)N1C(=O)CC(=O)NC1=O; CC(=O)N1C(=O)CC(=O)NC1=[OH+]; 843
methoxycarbonyl: COC(=O)N1C(=O)CC(=O)NC1=O; COC(=O)N1C(=O)CC(=O)NC1=[OH+]; 844
phenyl: O=C1CC(=O)N(c2ccccc2)C(=O)N1; O=C1CC(=O)N(c2ccccc2)C(=[OH+])N1; 845
methylsulfinyl: CS(=O)N1C(=O)CC(=O)NC1=O; CS(=O)N1C(=O)CC(=O)NC1=[OH+]; 852
4-methylphenyl: Cc1ccc(N2C(=O)CC(=O)NC2=O)cc1; Cc1ccc(N2C(=O)CC(=O)NC2=[OH+])cc1; 853
dimethylphosphino: CP(C)N1C(=O)CC(=O)NC1=O; CP(C)N1C(=O)CC(=O)NC1=[OH+]; 865
4-aminophenyl: Nc1ccc(N2C(=O)CC(=O)NC2=O)cc1; Nc1ccc(N2C(=O)CC(=O)NC2=[OH+])cc1; 866
dimethylamino: CN(C)N1C(=O)CC(=O)NC1=O; CN(C)N1C(=O)CC(=O)NC1=[OH+]; 870